Calculated bonds broken and formed (isolated molecules, 298.15 K, bond dissociation enthalpies in kJ/mol, machine-learned potential, ±2 kJ/mol)

CCC(=O)OP(=O)(O)O + bromine (BrBr) → O=C(CBr)OP(=O)(O)O + bromomethane (CBr)
Broken: C-C in CCC(=O)OP(=O)(O)O 363.2, Br-Br in bromine (BrBr) 192.5
Formed: C-Br in O=C(CBr)OP(=O)(O)O 256.7, C-Br in bromomethane (CBr) 293.5
ΔH = 555.7 - 550.2 = 5.5 kJ/mol